# Computed conformers of C[Si](C)(C)[C@@H]1CN[C@@H]2C[C@H]12 (gas phase, atoms numbered as in the SMILES, hydrogens last, from a machine-learned potential, ±0.4 kJ/mol)

conformer: shape, energy above the lowest (kJ/mol)
1: C1-Si2-C5-C6 -180°, 0.0
2: C1-Si2-C5-C6 168°, 21.6